**Electron affinities of radicals, computed (isolated molecules, 298.15 K, ±0.5 kcal/mol)**

radical	anion	electron affinity (kcal/mol)
COC(=O)C(C)([O])O	COC(=O)C(C)([O-])O	65.4
COC(=O)[CH]C(C)(O)O	COC(=O)[CH-]C(C)(O)O	52.9
COC(=O)CC(C)([O])O	COC(=O)CC(C)([O-])O	62.2
COC(=O)[CH]C(O)(O)C(N)=O	COC(=O)[CH-]C(O)(O)C(N)=O	61.9
COC(=O)CC([O])(O)C(N)=O	COC(=O)CC([O-])(O)C(N)=O	72.5
COC(=O)CC(O)(O)C([NH])=O	COC(=O)CC(O)(O)C([NH-])=O	80.3
COC(=O)[CH]C(O)(O)N(C)C	COC(=O)[CH-]C(O)(O)N(C)C	55.6
COC(=O)CC([O])(O)N(C)C	COC(=O)CC([O-])(O)N(C)C	63.1